Conformers (calculated, gas phase, atoms numbered as in the SMILES, hydrogens last, machine-learned potential, ±0.1 kcal/mol):

C[C@@H]1CC[C@@H]1CC(=O)O:

{"conformer": "1", "shape": "C4-C5-C6-C7 -174°; C5-C6-C7-O8 1°; C6-C7-O9-H21 -180°", "relative_energy_kcal_per_mol": 0.00}
{"conformer": "2", "shape": "C4-C5-C6-C7 -176°; C5-C6-C7-O8 -16°; C6-C7-O9-H21 178°", "relative_energy_kcal_per_mol": 0.28}
{"conformer": "3", "shape": "C4-C5-C6-C7 -174°; C5-C6-C7-O8 110°; C6-C7-O9-H21 179°", "relative_energy_kcal_per_mol": 0.57}
{"conformer": "4", "shape": "C4-C5-C6-C7 63°; C5-C6-C7-O8 -101°; C6-C7-O9-H21 -177°", "relative_energy_kcal_per_mol": 0.86}
{"conformer": "5", "shape": "C4-C5-C6-C7 -171°; C5-C6-C7-O8 141°; C6-C7-O9-H21 -178°", "relative_energy_kcal_per_mol": 1.08}

C[C@@H]1CC[C@@H]1F:

{"conformer": "1", "shape": "differs in other angles", "relative_energy_kcal_per_mol": 0.00}
{"conformer": "2", "shape": "differs in other angles", "relative_energy_kcal_per_mol": 1.09}